## Bond lengths and angles, calculated (gas phase, atoms numbered as in the SMILES, hydrogens last)

### CCCC(OC)OC

| bond | length (Å) |
| --- | --- |
| C1-C2 | 1.522 |
| C2-C3 | 1.521 |
| C3-C4 | 1.515 |
| C4-O5 | 1.400 |
| O5-C6 | 1.416 |
| C4-O7 | 1.409 |
| O7-C8 | 1.417 |

| angle | value (degrees) |
| --- | --- |
| C1-C2-C3 | 112.0 |
| C2-C3-C4 | 112.8 |
| C3-C4-O5 | 107.3 |
| C3-C4-O7 | 114.0 |
| O5-C4-O7 | 111.9 |
| C4-O5-C6 | 112.7 |
| C4-O7-C8 | 114.4 |

### COC(=O)C(C)(OC)OC

| bond | length (Å) |
| --- | --- |
| C1-O2 | 1.432 |
| O2-C3 | 1.335 |
| C3=O4 | 1.203 |
| C3-C5 | 1.541 |
| C5-C6 | 1.520 |
| C5-O7 | 1.393 |
| O7-C8 | 1.423 |
| C5-O9 | 1.404 |
| O9-C10 | 1.418 |

| angle | value (degrees) |
| --- | --- |
| C1-O2-C3 | 114.2 |
| O2-C3-O4 | 124.2 |
| O2-C3-C5 | 111.4 |
| O4-C3-C5 | 124.3 |
| C3-C5-C6 | 108.2 |
| C3-C5-O7 | 111.3 |
| C3-C5-O9 | 105.5 |
| C6-C5-O7 | 105.9 |
| C6-C5-O9 | 113.7 |
| O7-C5-O9 | 112.3 |
| C5-O7-C8 | 115.4 |
| C5-O9-C10 | 114.4 |

### COC(=O)C(CB(O)O)(OC)OC

| bond | length (Å) |
| --- | --- |
| C1-O2 | 1.434 |
| O2-C3 | 1.332 |
| C3=O4 | 1.203 |
| C3-C5 | 1.542 |
| C5-C6 | 1.523 |
| C6-B7 | 1.587 |
| B7-O8 | 1.363 |
| B7-O9 | 1.356 |
| C5-O10 | 1.400 |
| O10-C11 | 1.419 |
| C5-O12 | 1.407 |
| O12-C13 | 1.427 |

| angle | value (degrees) |
| --- | --- |
| C1-O2-C3 | 114.3 |
| O2-C3-O4 | 124.5 |
| O2-C3-C5 | 111.2 |
| O4-C3-C5 | 124.3 |
| C3-C5-C6 | 109.3 |
| C3-C5-O10 | 104.8 |
| C3-C5-O12 | 110.2 |
| C6-C5-O10 | 114.7 |
| C6-C5-O12 | 106.2 |
| O10-C5-O12 | 111.7 |
| C5-C6-B7 | 115.6 |
| C6-B7-O8 | 117.2 |
| C6-B7-O9 | 123.5 |
| O8-B7-O9 | 119.2 |

### COC(=O)C(CC(F)(F)F)(OC)OC

| bond | length (Å) |
| --- | --- |
| C1-O2 | 1.435 |
| O2-C3 | 1.326 |
| C3=O4 | 1.204 |
| C3-C5 | 1.546 |
| C5-C6 | 1.529 |
| C6-C7 | 1.507 |
| C7-F8 | 1.338 |
| C7-F9 | 1.339 |
| C7-F10 | 1.339 |
| C5-O11 | 1.390 |
| O11-C12 | 1.423 |
| C5-O13 | 1.403 |
| O13-C14 | 1.422 |

| angle | value (degrees) |
| --- | --- |
| C1-O2-C3 | 113.9 |
| O2-C3-O4 | 124.9 |
| O2-C3-C5 | 114.0 |
| O4-C3-C5 | 121.0 |
| C3-C5-C6 | 108.9 |
| C3-C5-O11 | 108.0 |
| C3-C5-O13 | 108.7 |
| C6-C5-O11 | 114.8 |
| C6-C5-O13 | 103.6 |
| O11-C5-O13 | 112.5 |
| C5-C6-C7 | 115.1 |
| C6-C7-F8 | 113.0 |
| C6-C7-F9 | 112.3 |
| C6-C7-F10 | 110.2 |